Enthalpies of isomers (calculated, isolated molecules, 298.15 K)

**C13H17NO2S2 (±0.03 eV)**

isomer: ΔH relative to the lowest isomer listed (eV)
C#C[C@H]1CCC[C@H]1S[C@@]1(C=O)C[C@H](C(C)=O)SN1: 2.074
O=S(=O)(c1cnsc1)[C@H]1CC[C@]23CCC[C@H]2C[C@H]13: 0.789
c1ccc(O[C@]23CCSCS[C@H]2NCOC3)cc1: 0.789
CS(=O)(=O)[C@]1(/C=N/c2ccccc2)CCCSC1: 0.350
CC(=O)[C@H]1C[C@@H]2CSCS[C@@]23[C@H](C#N)CO[C@H]3C1: 0.000

**C14H16BF2NO4 (±0.014 eV)**

N#C[C@H]1CC[C@H](C(F)F)C[C@H](C(=O)c2ccco2)[C@H]1B(O)O: 0.161
N#C[C@H]1CC[C@@H](C(F)F)C[C@H](C(=O)c2ccco2)[C@H]1B(O)O: 0.128
N#C[C@H]1CC[C@H](C(F)F)C[C@@H](C(=O)c2ccco2)[C@@H]1B(O)O: 0.104
N#C[C@H]1CC[C@H](C(F)F)C[C@@H](C(=O)c2ccco2)[C@H]1B(O)O: 0.000